A distorted molecule: calculated forces (kJ/mol/Å, ±0.9) and positions (Å); atoms in the order of the SMILES, hydrogens last

C=CC[SiH2][Si](C)(C)C

Energy above the relaxed shape: 87.2 kJ/mol

{"atoms": ["C", "C", "C", "Si", "Si", "C", "C", "C", "H", "H", "H", "H", "H", "H", "H", "H", "H", "H", "H", "H", "H", "H", "H", "H"],
 "forces": [[3.5, 0.7, 4.1], [-12.2, 12.9, 6.9], [58.7, -110.0, 43.0], [-183.8, 188.3, -421.5], [-48.1, -8.0, 97.6], [-27.6, 3.2, 23.9], [5.9, 1.9, -11.2], [11.1, -1.0, -14.0], [-0.9, -0.1, -1.2], [1.0, -0.7, -1.5], [2.9, 4.8, 1.1], [-5.2, 18.5, 10.0], [18.0, -62.4, -6.1], [61.7, -73.4, 206.6], [100.3, 35.3, 52.6], [2.3, 2.1, 0.8], [-0.4, -1.5, -0.8], [2.6, -6.5, 8.7], [1.2, 1.0, 1.1], [0.4, -4.8, -1.5], [1.3, -0.8, 1.0], [7.7, 1.7, 1.8], [0.8, -0.9, -0.8], [-1.1, -0.3, -0.6]],
 "positions": [[-0.051, -2.844, -1.058], [0.568, -1.912, -1.784], [1.723, -1.088, -1.313], [1.326, 0.606, -0.772], [-0.383, 0.942, 0.653], [0.145, -0.079, 2.135], [-0.504, 2.745, 1.147], [-2.057, 0.352, 0.056], [0.284, -3.092, -0.058], [-0.903, -3.383, -1.445], [0.199, -1.695, -2.781], [2.528, -1.1, -2.052], [2.125, -1.493, -0.382], [0.724, 1.267, -2.313], [2.446, 1.485, -0.675], [1.12, 0.232, 2.508], [0.203, -1.138, 1.88], [-0.575, 0.028, 2.948], [0.452, 3.126, 1.507], [-1.238, 2.872, 1.945], [-0.816, 3.365, 0.306], [-2.808, 0.487, 0.838], [-2.382, 0.911, -0.822], [-2.026, -0.704, -0.21]]}